Relaxed molecules, calculated positions (pm). Atoms in the order of the SMILES, hydrogens last

C[Si](C)(C)c1ncccc1CO:

Positions:
C1 -50.5 -246.2 25.6
Si2 -78.4 -88.9 -71.5
C3 -50.2 -125.1 -252.1
C4 -252.5 -27.4 -44.9
C5 41.5 51.5 -25.6
N6 61.4 134.9 -129.9
C7 141.7 240.3 -114.5
C8 207.3 269.8 4.1
C9 186.5 185.6 112.5
C10 102.9 75.4 98.9
C11 76.7 -12.9 217.8
O12 -61.3 -17.0 252.7
H13 -79.0 -235.4 130.0
H14 -112.1 -325.2 -18.1
H15 53.3 -279.6 20.4
H16 52.4 -157.9 -270.1
H17 -67.8 -36.4 -312.6
H18 -117.2 -204.5 -285.7
H19 -325.0 -99.9 -82.6
H20 -268.6 66.7 -97.6
H21 -272.3 -11.7 61.1
H22 153.9 303.8 -201.4
H23 271.8 356.1 11.3
H24 234.8 205.2 207.4
H25 104.0 -116.1 196.6
H26 137.0 20.9 302.4
H27 -90.5 73.4 265.9

Aromatic bonds: C5:N6, C5:C10, N6:C7, C7:C8, C8:C9, C9:C10

CN(C)[C@H](CN)CCN:

Positions:
C1 -4.6 -229.1 -0.8
N2 -75.2 -113.6 -52.6
C3 -64.6 -109.1 -197.4
C4 -34.3 10.7 14.1
C5 -144.9 115.1 -0.7
N6 -274.7 74.6 51.8
C7 101.1 66.5 -31.4
C8 168.1 153.6 74.1
N9 206.1 72.2 189.6
H10 -45.6 -319.5 -45.8
H11 -18.0 -235.1 107.1
H12 103.4 -227.2 -22.1
H13 39.3 -105.9 -233.2
H14 -111.3 -198.2 -239.1
H15 -117.1 -22.4 -236.9
H16 -25.8 -14.0 120.2
H17 -114.6 207.2 49.1
H18 -156.9 140.3 -106.3
H19 -291.9 -20.4 20.9
H20 -270.4 70.6 152.9
H21 88.8 124.1 -123.4
H22 169.0 -15.8 -55.3
H23 252.9 206.0 28.6
H24 98.7 230.2 109.0
H25 280.5 8.6 164.0
H26 242.2 130.5 263.8

CC(=O)C[C@H]1C=C(c2ccc([N+](=O)[O-])cc2)C1:

Positions:
C1 333.4 77.8 400.3
C2 233.3 138.7 305.5
O3 255.1 242.6 247.2
C4 104.0 62.4 286.0
C5 13.1 124.7 182.3
C6 59.7 116.6 38.6
C7 -43.6 39.4 -0.6
C8 -85.0 -20.7 -126.5
C9 -202.8 -95.6 -132.4
C10 -244.1 -154.5 -251.1
C11 -165.6 -137.4 -363.9
N12 -208.2 -199.2 -489.8
O13 -137.0 -183.2 -587.9
O14 -312.4 -263.2 -489.2
C15 -47.9 -63.6 -361.9
C16 -8.3 -5.5 -242.8
C17 -107.4 35.8 136.9
H18 369.3 -16.7 359.1
H19 417.1 145.4 414.4
H20 286.4 55.4 496.1
H21 53.8 55.9 383.1
H22 129.0 -40.4 258.0
H23 -16.1 225.2 213.1
H24 145.2 159.8 -11.2
H25 -262.5 -107.9 -43.0
H26 -334.7 -212.5 -257.4
H27 9.8 -53.0 -452.4
H28 83.0 52.4 -239.1
H29 -205.0 83.5 144.6
H30 -111.4 -62.5 184.2

Double bonds: C2=O3, C6=C7, N12=O13
Aromatic bonds: C8:C9, C8:C16, C9:C10, C10:C11, C11:C15, C15:C16

C=CCC[C@H](CO)[S@](C)=O:

Positions:
C1 303.8 40.8 45.0
C2 205.6 89.8 120.6
C3 99.4 6.7 185.8
C4 -41.5 41.9 137.4
C5 -61.0 25.7 -13.0
C6 -195.1 82.3 -60.1
O7 -304.1 34.3 14.6
S8 -48.2 -151.2 -56.6
C9 -10.8 -131.0 -230.8
O10 -186.8 -207.1 -49.7
H11 378.0 105.2 0.0
H12 313.0 -65.7 27.9
H13 199.3 197.1 136.1
H14 102.7 21.9 293.9
H15 120.2 -98.9 167.9
H16 -115.3 -18.5 190.1
H17 -63.9 146.0 162.2
H18 20.6 74.8 -66.8
H19 -192.5 190.5 -46.5
H20 -209.1 63.2 -166.9
H21 -303.8 -61.6 2.1
H22 87.0 -84.3 -240.7
H23 -9.2 -230.9 -273.6
H24 -88.1 -71.4 -278.8

Double bonds: C1=C2, S8=O10